Bond dissociation enthalpies (computed, gas phase, 298.15 K, machine-learned potential, ±0.5 kcal/mol)

O=CN(CO)CCc1ccccc1

| bond | radicals formed | bond dissociation enthalpy (kcal/mol) |
| --- | --- | --- |
| C-C | [CH2]N(C=O)CO + [CH2]c1ccccc1 | 73.5 |
| C-H | O=CN(CO)C[CH]c1ccccc1 + [H] | 90.6 |
| C-H | O=CN([CH]O)CCc1ccccc1 + [H] | 92.4 |
| C-O | [CH2]N(C=O)CCc1ccccc1 + [OH] | 92.7 |
| C-H | O=[C]N(CO)CCc1ccccc1 + [H] | 94.8 |
| C-H | O=CN([CH]Cc1ccccc1)CO + [H] | 95.6 |
| C-N | [CH]=O + OC[N]CCc1ccccc1 | 96.4 |
| C-N | O=C[N]CCc1ccccc1 + [CH2]O | 96.5 |
| C-N | O=C[N]CO + [CH2]Cc1ccccc1 | 96.8 |
| C-C | [CH2]CN(C=O)CO + [c]1ccccc1 | 105.1 |
| O-H | [O]CN(C=O)CCc1ccccc1 + [H] | 107.1 |
| C-H | O=CN(CO)CCc1[c]cccc1 + [H] | 112.2 |
| C-H | O=CN(CO)CCc1c[c]ccc1 + [H] | 112.6 |
| C-H | O=CN(CO)CCc1cc[c]cc1 + [H] | 113.0 |

O=CN(CO)CF

| bond | radicals formed | bond dissociation enthalpy (kcal/mol) |
| --- | --- | --- |
| C-O | [CH2]N(C=O)CF + [OH] | 93.2 |
| C-H | O=CN([CH]O)CF + [H] | 94.2 |
| C-H | O=[C]N(CO)CF + [H] | 95.6 |
| C-N | [CH]=O + OC[N]CF | 96.0 |
| C-N | O=C[N]CF + [CH2]O | 97.6 |
| C-N | O=C[N]CO + [CH2]F | 99.3 |
| C-H | O=CN([CH]F)CO + [H] | 99.5 |
| O-H | [O]CN(C=O)CF + [H] | 106.9 |
| C-F | [CH2]N(C=O)CO + [F] | 109.6 |

O=CN(CO)COC(F)(F)F

| bond | radicals formed | bond dissociation enthalpy (kcal/mol) |
| --- | --- | --- |
| C-O | [CH2]N(C=O)CO + [O]C(F)(F)F | 93.0 |
| C-O | [CH2]N(C=O)COC(F)(F)F + [OH] | 93.2 |
| C-H | O=CN([CH]O)COC(F)(F)F + [H] | 94.1 |
| C-H | O=[C]N(CO)COC(F)(F)F + [H] | 95.5 |
| C-N | O=C[N]CO + [CH2]OC(F)(F)F | 95.6 |
| C-N | [CH]=O + OC[N]COC(F)(F)F | 96.4 |
| C-N | O=C[N]COC(F)(F)F + [CH2]O | 97.5 |
| C-H | O=CN([CH]OC(F)(F)F)CO + [H] | 97.6 |
| C-O | [O]CN(C=O)CO + F[C](F)F | 102.8 |
| O-H | [O]CN(C=O)COC(F)(F)F + [H] | 106.9 |
| C-F | O=CN(CO)CO[C](F)F + [F] | 128.2 |

O=CN(CO)Cc1ccco1

| bond | radicals formed | bond dissociation enthalpy (kcal/mol) |
| --- | --- | --- |
| C-N | O=C[N]CO + [CH2]c1ccco1 | 78.7 |
| C-H | O=CN([CH]c1ccco1)CO + [H] | 83.5 |
| C-O | [CH2]N(C=O)Cc1ccco1 + [OH] | 92.6 |
| C-H | O=CN([CH]O)Cc1ccco1 + [H] | 93.1 |
| C-H | O=[C]N(CO)Cc1ccco1 + [H] | 95.0 |
| C-N | [CH]=O + OC[N]Cc1ccco1 | 95.9 |
| C-N | O=C[N]Cc1ccco1 + [CH2]O | 96.5 |
| C-C | [CH2]N(C=O)CO + [c]1ccco1 | 105.5 |
| O-H | [O]CN(C=O)Cc1ccco1 + [H] | 107.1 |
| C-H | O=CN(CO)Cc1c[c]co1 + [H] | 120.1 |
| C-H | O=CN(CO)Cc1cc[c]o1 + [H] | 120.1 |
| C-H | O=CN(CO)Cc1[c]cco1 + [H] | 120.7 |

O=CN(COc1ccccc1)CC1CC1

| bond | radicals formed | bond dissociation enthalpy (kcal/mol) |
| --- | --- | --- |
| C-O | [CH2]N(C=O)CC1CC1 + [O]c1ccccc1 | 62.6 |
| C-C | [CH2]N(C=O)COc1ccccc1 + [CH]1CC1 | 93.5 |
| C-N | O=C[N]COc1ccccc1 + [CH2]C1CC1 | 93.5 |
| C-H | O=CN([CH]C1CC1)COc1ccccc1 + [H] | 93.5 |
| C-N | O=C[N]CC1CC1 + [CH2]Oc1ccccc1 | 94.6 |
| C-H | O=[C]N(COc1ccccc1)CC1CC1 + [H] | 94.6 |
| C-H | O=CN([CH]Oc1ccccc1)CC1CC1 + [H] | 95.0 |
| C-N | [CH]=O + c1ccc(OC[N]CC2CC2)cc1 | 95.0 |
| C-O | [O]CN(C=O)CC1CC1 + [c]1ccccc1 | 102.2 |
| C-H | O=CN(COc1ccccc1)C[C]1CC1 + [H] | 106.8 |
| C-H | O=CN(COc1ccccc1)CC1[CH]C1 + [H] | 108.9 |
| C-H | O=CN(COc1c[c]ccc1)CC1CC1 + [H] | 112.6 |
| C-H | O=CN(COc1[c]cccc1)CC1CC1 + [H] | 113.3 |
| C-H | O=CN(COc1cc[c]cc1)CC1CC1 + [H] | 113.6 |

O=CN(COc1ccccc1)COC(F)(F)F

| bond | radicals formed | bond dissociation enthalpy (kcal/mol) |
| --- | --- | --- |
| C-O | [CH2]N(C=O)COC(F)(F)F + [O]c1ccccc1 | 64.8 |
| C-O | [CH2]N(C=O)COc1ccccc1 + [O]C(F)(F)F | 94.0 |
| C-H | O=[C]N(COc1ccccc1)COC(F)(F)F + [H] | 95.2 |
| C-H | O=CN([CH]Oc1ccccc1)COC(F)(F)F + [H] | 97.0 |
| C-N | O=C[N]COC(F)(F)F + [CH2]Oc1ccccc1 | 97.4 |
| C-N | [CH]=O + FC(F)(F)OC[N]COc1ccccc1 | 97.5 |
| C-N | O=C[N]COc1ccccc1 + [CH2]OC(F)(F)F | 97.6 |
| C-H | O=CN([CH]OC(F)(F)F)COc1ccccc1 + [H] | 99.0 |
| C-O | [O]CN(C=O)COC(F)(F)F + [c]1ccccc1 | 102.2 |
| C-O | [O]CN(C=O)COc1ccccc1 + F[C](F)F | 103.3 |
| C-H | O=CN(COc1c[c]ccc1)COC(F)(F)F + [H] | 112.8 |
| C-H | O=CN(COc1cc[c]cc1)COC(F)(F)F + [H] | 113.7 |
| C-H | O=CN(COc1[c]cccc1)COC(F)(F)F + [H] | 114.1 |
| C-F | O=CN(CO[C](F)F)COc1ccccc1 + [F] | 128.2 |

O=CN(CS)CB(O)O

| bond | radicals formed | bond dissociation enthalpy (kcal/mol) |
| --- | --- | --- |
| C-S | [CH2]N(C=O)CB(O)O + [SH] | 67.8 |
| C-N | O=C[N]CB(O)O + [CH2]S | 84.3 |
| C-H | O=CN([CH]B(O)O)CS + [H] | 88.1 |
| S-H | O=CN(C[S])CB(O)O + [H] | 88.2 |
| C-N | O=C[N]CS + [CH2]B(O)O | 90.4 |
| C-H | O=CN([CH]S)CB(O)O + [H] | 92.3 |
| C-N | [CH]=O + OB(O)C[N]CS | 93.5 |
| C-H | O=[C]N(CS)CB(O)O + [H] | 96.4 |
| C-B | [CH2]N(C=O)CS + O[B]O | 98.9 |
| O-H | [O]B(O)CN(C=O)CS + [H] | 114.9 |
| B-O | O=CN(CS)C[B]O + [OH] | 150.8 |

O=CN(CS)CBr

| bond | radicals formed | bond dissociation enthalpy (kcal/mol) |
| --- | --- | --- |
| C-Br | [CH2]N(C=O)CS + [Br] | 64.7 |
| C-S | [CH2]N(C=O)CBr + [SH] | 69.6 |
| S-H | O=CN(C[S])CBr + [H] | 87.7 |
| C-N | O=C[N]CBr + [CH2]S | 92.0 |
| C-H | O=CN([CH]S)CBr + [H] | 92.4 |
| C-N | O=C[N]CS + [CH2]Br | 93.2 |
| C-N | [CH]=O + SC[N]CBr | 93.3 |
| C-H | O=[C]N(CS)CBr + [H] | 95.2 |
| C-H | O=CN([CH]Br)CS + [H] | 96.6 |